## Conformers, computed (isolated molecules, atoms numbered as in the SMILES, hydrogens last, ±0.004 eV)

### CC(=O)N/N=C/C=C/OC(C)=O

conformer: shape | relative energy (eV)
1: C1-C2-N4-N5 -1°; C2-N4-N5-C6 -178°; N5-C6-C7-C8 -179°; C7-C8-O9-C10 -179°; C8-O9-C10-C11 -180° | 0.000
2: C1-C2-N4-N5 178°; C2-N4-N5-C6 3°; N5-C6-C7-C8 -180°; C7-C8-O9-C10 -178°; C8-O9-C10-C11 -179° | 0.077
3: C1-C2-N4-N5 1°; C2-N4-N5-C6 180°; N5-C6-C7-C8 0°; C7-C8-O9-C10 -180°; C8-O9-C10-C11 180° | 0.127
4: C1-C2-N4-N5 1°; C2-N4-N5-C6 -180°; N5-C6-C7-C8 180°; C7-C8-O9-C10 5°; C8-O9-C10-C11 -179° | 0.149

### CC(=O)N/N=C\C=C/OC(C)=O

1: C1-C2-N4-N5 0°; C2-N4-N5-C6 179°; N5-C6-C7-C8 -178°; C7-C8-O9-C10 -179°; C8-O9-C10-C11 -179° | 0.000
2: C1-C2-N4-N5 -12°; C2-N4-N5-C6 -168°; N5-C6-C7-C8 44°; C7-C8-O9-C10 -174°; C8-O9-C10-C11 174° | 0.022
3: C1-C2-N4-N5 159°; C2-N4-N5-C6 65°; N5-C6-C7-C8 -178°; C7-C8-O9-C10 -178°; C8-O9-C10-C11 -178° | 0.147